Relaxed molecules: calculated positions (bohr); atoms in the order of the SMILES, hydrogens last

**CCC[C@](N)(O)CC**

atom  x (bohr)  y (bohr)  z (bohr)
C1    -1.843    3.915     3.526
C2    -1.696    2.197     1.225
C3    -0.107    -0.139    1.751
C4    -0.002    -2.048    -0.402
N5    -2.496    -3.090    -0.797
O6    1.775     -3.907    0.465
C7    0.904     -0.930    -2.905
C8    3.459     0.373     -2.749
H9    -2.660    2.920     5.135
H10   0.032     4.564     4.086
H11   -3.001    5.574     3.154
H12   -0.894    3.251     -0.358
H13   -3.586    1.614     0.648
H14   -0.856    -1.130    3.403
H15   1.825     0.400     2.226
H16   -3.015    -4.122    0.727
H17   -2.527    -4.241    -2.323
H18   1.887     -5.196    -0.807
H19   -0.536    0.366     -3.604
H20   1.000     -2.486    -4.267
H21   4.094     0.948     -4.620
H22   4.872     -0.886    -1.944
H23   3.368     2.060     -1.572

**C=CC[C@H]1CC[C@@H](C(=O)OC)C1=O**

atom  x (bohr)  y (bohr)  z (bohr)
C1    -7.548    0.099     -0.908
C2    -6.126    1.081     0.923
C3    -3.392    1.726     0.645
C4    -1.722    0.142     2.432
C5    -1.669    -2.665    1.757
C6    0.394     -2.879    -0.270
C7    2.453     -1.064    0.619
C8    3.982     0.125     -1.459
O9    3.125     0.781     -3.465
O10   6.397     0.427     -0.787
C11   7.914     1.732     -2.612
C12   0.995     1.000     2.066
O13   1.867     2.993     2.730
H14   -9.518    -0.347    -0.608
H15   -6.772    -0.267    -2.764
H16   -6.960    1.421     2.767
H17   -3.074    3.713     1.094
H18   -2.798    1.438     -1.311
H19   -2.296    0.510     4.376
H20   -1.146    -3.778    3.412
H21   -3.495    -3.342    1.094
H22   -0.309    -2.233    -2.095
H23   1.087     -4.800    -0.502
H24   3.722     -1.950    1.983
H25   7.889     0.734     -4.405
H26   9.804     1.772     -1.826
H27   7.198     3.638     -2.885